# Reaction enthalpies from bond strengths (computed, isolated molecules, 298.15 K, bond dissociation enthalpies in kcal/mol, machine-learned potential, ±0.4 kcal/mol)

CNCF + water (O) -> OCNCF + hydrogen ([H][H])
Broken: C-H in CNCF 94.7, O-H in water (O) 118.6
Formed: C-O in OCNCF 94.5, H-H in hydrogen ([H][H]) 104.1
ΔH = 213.3 - 198.6 = 14.7 kcal/mol